**Calculated bond strengths (isolated molecules, 298.15 K, machine-learned potential, ±0.5 kcal/mol)**

COC(=O)COC(=O)c1cccc(NC(C)=O)c1:

bond	radicals formed	bond dissociation enthalpy (kcal/mol)
C-O	methyl radical, [CH3] + CC(=O)Nc1cccc(C(=O)OCC([O])=O)c1	89.6
C-O	methoxy radical, C[O] + CC(=O)Nc1cccc(C(=O)OC[C]=O)c1	100.4
C-C	CO[C]=O + [CH2]OC(=O)c1cccc(NC(C)=O)c1	90.5
C-O	[CH2]C(=O)OC + CC(=O)Nc1cccc(C([O])=O)c1	83.2
C-O	COC(=O)C[O] + CC(=O)Nc1cccc([C]=O)c1	102.2
C-C	COC(=O)CO[C]=O + CC(=O)Nc1c[c]ccc1	109.4
C-N	COC(=O)COC(=O)c1c[c]ccc1 + CC([NH])=O	110.3
C-N	COC(=O)COC(=O)c1cccc([NH])c1 + acetyl radical, C[C]=O	83.9
C-C	COC(=O)COC(=O)c1cccc(N[C]=O)c1 + methyl radical, [CH3]	88.2
C-H	[CH2]OC(=O)COC(=O)c1cccc(NC(C)=O)c1 + hydrogen atom, [H]	99.9
C-H	COC(=O)[CH]OC(=O)c1cccc(NC(C)=O)c1 + hydrogen atom, [H]	93.4
C-H	COC(=O)COC(=O)c1[c]ccc(NC(C)=O)c1 + hydrogen atom, [H]	114.5
C-H	COC(=O)COC(=O)c1c[c]cc(NC(C)=O)c1 + hydrogen atom, [H]	112.9
C-H	COC(=O)COC(=O)c1cc[c]c(NC(C)=O)c1 + hydrogen atom, [H]	113.8
N-H	COC(=O)COC(=O)c1cccc([N]C(C)=O)c1 + hydrogen atom, [H]	97.4
C-H	[CH2]C(=O)Nc1cccc(C(=O)OCC(=O)OC)c1 + hydrogen atom, [H]	98.3
C-H	COC(=O)COC(=O)c1[c]c(NC(C)=O)ccc1 + hydrogen atom, [H]	114.4

CSC1C=CCCC1CO:

bond	radicals formed	bond dissociation enthalpy (kcal/mol)
C-S	methyl radical, [CH3] + OCC1CCC=CC1[S]	73.8
C-S	C[S] + OCC1[CH]C=CCC1	58.9
C-C	CSC1[CH]CCC=C1 + [CH2]O	85.9
C-O	[CH2]C1CCC=CC1SC + hydroxyl radical, [OH]	95.4
C-H	[CH2]SC1C=CCCC1CO + hydrogen atom, [H]	94.8
C-H	CS[C]1C=CCCC1CO + hydrogen atom, [H]	80.5
C-H	CSC1[C]=CCCC1CO + hydrogen atom, [H]	110.6
C-H	CSC1C=[C]CCC1CO + hydrogen atom, [H]	109.5
C-H	CSC1C=C[CH]CC1CO + hydrogen atom, [H]	84.1
C-H	CSC1C=CC[CH]C1CO + hydrogen atom, [H]	98.5
C-H	CSC1C=CCC[C]1CO + hydrogen atom, [H]	95.6
C-H	CSC1C=CCCC1[CH]O + hydrogen atom, [H]	93.8
O-H	CSC1C=CCCC1C[O] + hydrogen atom, [H]	105.3

CC(=O)N=CS:

bond	radicals formed	bond dissociation enthalpy (kcal/mol)
C-C	methyl radical, [CH3] + O=[C]N=CS	74.8
C-N	acetyl radical, C[C]=O + [N]=CS	77.7
C-S	[CH]=NC(C)=O + sulfanyl radical, [SH]	79.3
C-H	[CH2]C(=O)N=CS + hydrogen atom, [H]	96.7
C-H	CC(=O)N=[C]S + hydrogen atom, [H]	96.4
S-H	CC(=O)N=C[S] + hydrogen atom, [H]	79.3

CC(C)(C)CN:

bond	radicals formed	bond dissociation enthalpy (kcal/mol)
C-C	methyl radical, [CH3] + C[C](C)CN	87.7
C-C	tert-butyl radical, C[C](C)C + [CH2]N	79.6
C-N	[CH2]C(C)(C)C + amino radical, [NH2]	86.1
C-H	[CH2]C(C)(C)CN + hydrogen atom, [H]	101.9
C-H	CC(C)(C)[CH]N + hydrogen atom, [H]	92.8
N-H	CC(C)(C)C[NH] + hydrogen atom, [H]	98.8